## Bond dissociation enthalpies of NCCC(=O)NCc1ccccc1 (calculated, gas phase, 298.15 K, from a machine-learned potential, ±2 kJ/mol)

bond	radicals formed	bond dissociation enthalpy (kJ/mol)
C-H	NCCC(=O)NCc1cc[c]cc1 + [H]	471.5
C-H	NCCC(=O)NCc1[c]cccc1 + [H]	470.1
C-H	NCCC(=O)NCc1c[c]ccc1 + [H]	470.1
N-H	NCCC(=O)[N]Cc1ccccc1 + [H]	456.6
N-H	[NH]CCC(=O)NCc1ccccc1 + [H]	421.4
C-N	NCC[C]=O + [NH]Cc1ccccc1	413.0
C-H	NC[CH]C(=O)NCc1ccccc1 + [H]	403.1
C-C	[CH2]NC(=O)CCN + [c]1ccccc1	399.8
C-H	N[CH]CC(=O)NCc1ccccc1 + [H]	386.5
C-C	[CH2]CN + O=[C]NCc1ccccc1	379.8
C-N	[NH2] + [CH2]CC(=O)NCc1ccccc1	368.1
C-N	[NH]C(=O)CCN + [CH2]c1ccccc1	354.9
C-H	NCCC(=O)N[CH]c1ccccc1 + [H]	348.9
C-C	[CH2]N + [CH2]C(=O)NCc1ccccc1	341.1